**Computed conformers (gas phase, atoms numbered as in the SMILES, hydrogens last, machine-learned potential, ±0.4 kJ/mol)**

**COC(=O)[C@@H]1CCCC[C@@H]1C#C[C@@H]1CO[C@H]2C[C@@H]12**

{"conformer": "1", "shape": "C1-O2-C3-O4 3°; O2-C3-C5-C6 -174°; C3 on C5 equatorial; C11 on C10 axial", "energy_above_the_lowest_kj_per_mol": 0.0}
{"conformer": "2", "shape": "C1-O2-C3-O4 2°; O2-C3-C5-C6 -179°; C3 on C5 equatorial; C11 on C10 axial", "energy_above_the_lowest_kj_per_mol": 1.8}
{"conformer": "3", "shape": "C1-O2-C3-O4 1°; O2-C3-C5-C6 179°; C3 on C5 equatorial; C11 on C10 axial", "energy_above_the_lowest_kj_per_mol": 2.8}
{"conformer": "4", "shape": "C1-O2-C3-O4 1°; O2-C3-C5-C6 -179°; C3 on C5 equatorial; C11 on C10 axial", "energy_above_the_lowest_kj_per_mol": 2.8}
{"conformer": "5", "shape": "C1-O2-C3-O4 -2°; O2-C3-C5-C6 11°; C3 on C5 equatorial; C11 on C10 axial", "energy_above_the_lowest_kj_per_mol": 4.5}

**COC(=O)[C@@H]1CCCC[C@@H]1C#C[C@H]1CO[C@@H]2C[C@H]12**

{"conformer": "1", "shape": "C1-O2-C3-O4 2°; O2-C3-C5-C6 179°; C3 on C5 equatorial; C11 on C10 axial", "energy_above_the_lowest_kj_per_mol": 0.0}
{"conformer": "2", "shape": "C1-O2-C3-O4 1°; O2-C3-C5-C6 -118°; C3 on C5 axial; C11 on C10 equatorial", "energy_above_the_lowest_kj_per_mol": 1.2}
{"conformer": "3", "shape": "C1-O2-C3-O4 -2°; O2-C3-C5-C6 4°; C3 on C5 equatorial; C11 on C10 axial", "energy_above_the_lowest_kj_per_mol": 2.6}
{"conformer": "4", "shape": "C1-O2-C3-O4 3°; O2-C3-C5-C6 -124°; C3 on C5 axial; C11 on C10 equatorial", "energy_above_the_lowest_kj_per_mol": 3.8}

**COC(=O)[C@@H]1CCCC[C@@H]1C#C[C@@H]1SCC[C@H]2OCN[C@H]12**

{"conformer": "1", "shape": "C1-O2-C3-O4 -1°; O2-C3-C5-C6 -37°", "energy_above_the_lowest_kj_per_mol": 0.0}
{"conformer": "2", "shape": "C1-O2-C3-O4 2°; O2-C3-C5-C6 -171°; hydrogen bond N20-H···O4 2.22 Å", "energy_above_the_lowest_kj_per_mol": 2.4}
{"conformer": "3", "shape": "C1-O2-C3-O4 -2°; O2-C3-C5-C6 14°", "energy_above_the_lowest_kj_per_mol": 7.6}

**COC(=O)[C@@H]1CCCC[C@@H]1C#C[C@H]1SCC[C@@H]2OCN[C@@H]21**

{"conformer": "1", "shape": "C1-O2-C3-O4 -4°; O2-C3-C5-C6 91°; C3 on C5 axial; C11 on C10 equatorial; C12 on C13 axial; O18 on C17 equatorial; N20 on C21 axial", "energy_above_the_lowest_kj_per_mol": 0.0}
{"conformer": "2", "shape": "C1-O2-C3-O4 1°; O2-C3-C5-C6 169°", "energy_above_the_lowest_kj_per_mol": 6.6}
{"conformer": "3", "shape": "C1-O2-C3-O4 0°; O2-C3-C5-C6 -113°", "energy_above_the_lowest_kj_per_mol": 8.5}
{"conformer": "4", "shape": "C1-O2-C3-O4 -1°; O2-C3-C5-C6 0°", "energy_above_the_lowest_kj_per_mol": 10.8}
{"conformer": "5", "shape": "C1-O2-C3-O4 2°; O2-C3-C5-C6 -124°", "energy_above_the_lowest_kj_per_mol": 17.7}

**COC(=O)[C@@H]1CCCC[C@@H]1C#C[C@H]1SCC[C@@H]2OCN[C@H]21**

{"conformer": "1", "shape": "C1-O2-C3-O4 -1°; O2-C3-C5-C6 -80°; C3 on C5 axial; C11 on C10 equatorial; C12 on C13 axial; O18 on C17 equatorial; N20 on C21 equatorial", "energy_above_the_lowest_kj_per_mol": 0.0}
{"conformer": "2", "shape": "C1-O2-C3-O4 -2°; O2-C3-C5-C6 60°; C3 on C5 axial; C11 on C10 equatorial; C12 on C13 axial; O18 on C17 equatorial; N20 on C21 equatorial; hydrogen bond N20-H···O4 2.19 Å", "energy_above_the_lowest_kj_per_mol": 11.5}
{"conformer": "3", "shape": "C1-O2-C3-O4 2°; O2-C3-C5-C6 -179°; C3 on C5 equatorial; C11 on C10 axial; C12 on C13 axial; O18 on C17 equatorial; N20 on C21 equatorial", "energy_above_the_lowest_kj_per_mol": 20.4}
{"conformer": "4", "shape": "C1-O2-C3-O4 -2°; O2-C3-C5-C6 6°; C3 on C5 equatorial; C11 on C10 axial; C12 on C13 axial; O18 on C17 equatorial; N20 on C21 equatorial", "energy_above_the_lowest_kj_per_mol": 23.4}

**COC(=O)[C@@H]1CCCC[C@@H]1C#C[C@H]1SCC[C@H]2OCN[C@H]21**

{"conformer": "1", "shape": "C1-O2-C3-O4 2°; O2-C3-C5-C6 -127°", "energy_above_the_lowest_kj_per_mol": 0.0}
{"conformer": "2", "shape": "C1-O2-C3-O4 -3°; O2-C3-C5-C6 67°; hydrogen bond N20-H···O4 2.28 Å", "energy_above_the_lowest_kj_per_mol": 2.4}
{"conformer": "3", "shape": "C1-O2-C3-O4 2°; O2-C3-C5-C6 -178°; C3 on C5 equatorial; C11 on C10 axial; C12 on C13 equatorial; O18 on C17 equatorial; N20 on C21 axial", "energy_above_the_lowest_kj_per_mol": 2.6}
{"conformer": "4", "shape": "C1-O2-C3-O4 2°; O2-C3-C5-C6 -180°; C3 on C5 equatorial; C11 on C10 axial; C12 on C13 equatorial; O18 on C17 equatorial; N20 on C21 axial", "energy_above_the_lowest_kj_per_mol": 2.7}
{"conformer": "5", "shape": "C1-O2-C3-O4 -1°; O2-C3-C5-C6 3°; C3 on C5 equatorial; C11 on C10 axial; C12 on C13 equatorial; O18 on C17 equatorial; N20 on C21 axial", "energy_above_the_lowest_kj_per_mol": 5.5}